## Vibrations of CS[C@@H]1CC[C@@H](SC)CC1, C8H16S2 (computed, isolated molecules, harmonic)

Vibrational wavenumbers, cm⁻¹: 44, 66, 71, 143, 146, 170, 188, 226, 233, 272, 288, 350, 397, 441, 462, 477, 734, 742, 757, 799, 807, 873, 908, 913, 959, 972, 974, 979, 1005, 1027, 1044, 1073, 1113, 1119, 1170, 1204, 1238, 1250, 1300, 1302, 1319, 1335, 1357, 1359, 1376, 1377, 1381, 1394, 1477, 1477, 1485, 1489, 1493, 1494, 1497, 1505, 3012, 3014, 3024, 3026, 3033, 3035, 3044, 3044, 3084, 3086, 3088, 3091, 3130, 3131, 3144, 3145
Zero-point energy: 599.2 kJ/mol
Entropy at 298.15 K (vibrations below 60 cm^-1 counted as 60): 458.8 J/(mol K)
Rotational constants (GHz): 2.904, 0.406, 0.372